Proton affinities, computed (gas phase, 298.15 K, ±1.9 kJ/mol):

2-methoxycarbonylthiophene, COC(=O)c1cccs1:

ion formed	atom	proton affinity (kJ/mol)
COC(=[OH+])c1cccs1	O	847
C[OH+]C(=O)c1cccs1	O	757

CSC1CC1CF:

ion formed	atom	proton affinity (kJ/mol)
C[SH+]C1CC1CF	S	843

N#CC1CSCS1:

ion formed	atom	proton affinity (kJ/mol)
[NH+]#CC1CSCS1	N	801
N#CC1C[SH+]CS1	S	790
N#CC1CSC[SH+]1	S	768

CCC(O)CSC:

ion formed	atom	proton affinity (kJ/mol)
CCC(O)C[SH+]C	S	855
CCC([OH2+])CSC	O	832

NC1CCCCOC1:

ion formed	atom	proton affinity (kJ/mol)
[NH3+]C1CCCCOC1	N	951

CSc1c[nH]c(N)n1:

ion formed	atom	proton affinity (kJ/mol)
CSc1c[nH]c(N)[nH+]1	N	967
C[SH+]c1c[nH]c(N)n1	S	878
CSc1c[nH]c([NH3+])n1	N	838